**Conformers (computed, isolated molecules, atoms numbered as in the SMILES, hydrogens last, ±0.1 kcal/mol)**

C[C@]1(C(F)F)OCC[C@H]2CCC[C@@H]21:

conformer: shape, ΔE (kcal/mol)
1: C1-C2-C3-F4 65°; C1 on C2 axial; C3 on C2 equatorial; C10 on C9 equatorial; C12 on C13 equatorial, 0.00
2: C1-C2-C3-F4 -178°; C1 on C2 axial; C3 on C2 equatorial; C10 on C9 equatorial; C12 on C13 equatorial, 1.83
3: C1-C2-C3-F4 65°, 2.95
4: C1-C2-C3-F4 -49°, 3.80
5: C1-C2-C3-F4 -173°, 4.74

C[C@]1(C(F)F)OCC[C@@H]2CCC[C@H]21:

1: C1-C2-C3-F4 173°; C1 on C2 equatorial; C3 on C2 axial; C10 on C9 equatorial; C12 on C13 equatorial, 0.00
2: C1-C2-C3-F4 -64°; C1 on C2 equatorial; C3 on C2 axial; C10 on C9 equatorial; C12 on C13 equatorial, 0.75
3: C1-C2-C3-F4 52°, 3.41
4: C1-C2-C3-F4 -64°, 4.17

CN(C)c1cc(CC(=O)O)[nH]n1:

1: C1-N2-C4-C5 -166°; C5-C6-C7-C8 152°; C6-C7-C8-O9 28°; C7-C8-O10-H22 -177°; hydrogen bond N11-H···O9 2.18 Å, 0.00
2: C1-N2-C4-C5 -164°; C5-C6-C7-C8 178°; C6-C7-C8-O9 1°; C7-C8-O10-H22 -180°; hydrogen bond N11-H···O9 2.10 Å, 0.18
3: C1-N2-C4-C5 166°; C5-C6-C7-C8 -126°; C6-C7-C8-O9 116°; C7-C8-O10-H22 179°, 1.24